Computed electron affinities of radicals (isolated molecules, 298.15 K, ±2 kJ/mol)

| radical | anion | electron affinity (kJ/mol) |
| --- | --- | --- |
| [CH2]C(=O)c1ccc2c(C=O)c[nH]c2c1 | [CH2-]C(=O)c1ccc2c(C=O)c[nH]c2c1 | 211.9 |
| CC(=O)c1ccc2c(c1)[N]C=C2C=O | CC(=O)c1ccc2c(C=O)c[n-]c2c1 | 342.7 |
| [CH2]C(=O)c1ccc2c(CN)c[nH]c2c1 | [CH2-]C(=O)c1ccc2c(CN)c[nH]c2c1 | 197.8 |
| CC(=O)c1ccc2c(C[NH])c[nH]c2c1 | CC(=O)c1ccc2c(C[NH-])c[nH]c2c1 | 106.0 |
| CC(=O)c1ccc2c(c1)[N]C=C2CN | CC(=O)c1ccc2c(CN)c[n-]c2c1 | 280.7 |